# Torsional energies, calculated (isolated molecules, the rest relaxed at each angle, atoms numbered as in the SMILES, hydrogens last, from a machine-learned potential, ±0.1 kcal/mol)

## COCC#C[C@@H]1CO1

C1-O2-C3-C4 angle (degrees): relative energy (kcal/mol)
0: 4.4
30: 2.6
60: 0.0
90: 1.3
120: 3.2
150: 2.3
180: 1.2
210: 2.3
240: 3.2
270: 1.3
300: 0.3
330: 2.7

## CC(=O)c1ccc(Cl)cc1

C1-C2-C4-C5 angle (degrees): relative energy (kcal/mol)
0: 0.0
30: 1.0
60: 3.7
90: 5.8
120: 3.8
150: 1.1
180: 0.0
210: 1.1
240: 3.8
270: 5.8
300: 3.7
330: 1.0